Geometry of CC(=O)N[C@H]1C[C@@H](Br)OC1=O, C6H8BrNO3 (calculated, gas phase, Å, at the energy minimum)

19
CC(=O)N[C@H]1C[C@@H](Br)OC1=O C6H8BrNO3
H -0.899 -1.544 0.215
C 0.073 1.570 -0.153
Br -1.340 4.060 0.204
O -1.772 -0.332 2.118
N -0.165 -0.940 -0.115
H 1.248 -3.511 -0.992
H -0.670 1.523 -0.948
C 0.834 -1.436 -0.900
O 1.851 -0.796 -1.103
O -1.238 1.825 1.793
H 0.859 -2.776 -2.542
C -0.375 2.551 0.918
H 0.985 0.184 1.217
H 1.041 1.819 -0.574
C -1.083 0.492 1.597
H 0.437 2.975 1.501
C 0.062 0.264 0.631
H -0.439 -3.128 -1.380
C 0.591 -2.799 -1.489

Rotational constants (GHz): 1.612, 0.365, 0.315